Computed proton affinities (isolated molecules, 298.15 K, ±1.8 kJ/mol)

**CO[SiH2]N**

ion formed	atom	proton affinity (kJ/mol)
CO[SiH2][NH3+]	N	877.9
C[OH+][SiH2]N	O	817.3

**CN(C)N1C=CC=CC1**

ion formed	atom	proton affinity (kJ/mol)
C[NH+](C)N1C=CC=CC1	N	922.9
CN(C)[NH+]1C=CC=CC1	N	917.9